Calculated positions (Å) and forces (meV/Å, ±9), a distorted molecule. Atoms in the order of the SMILES, hydrogens last

O=CCC(=S)c1ccccc1:

Energy above the relaxed shape: 390 meV

{"atoms": ["O", "C", "C", "C", "S", "C", "C", "C", "C", "C", "C", "H", "H", "H", "H", "H", "H", "H", "H"],
 "positions": [[-1.038, -3.191, -0.802], [-1.132, -2.731, 0.307], [-1.779, -1.393, 0.615], [-0.765, -0.484, 1.268], [-0.559, -0.549, 2.886], [0.053, 0.365, 0.382], [0.154, 0.081, -0.987], [0.948, 0.886, -1.703], [1.643, 1.95, -1.286], [1.538, 2.249, 0.072], [0.756, 1.461, 0.899], [-0.735, -3.263, 1.189], [-2.577, -1.578, 1.332], [-2.188, -0.978, -0.304], [-0.365, -0.766, -1.413], [1.039, 0.622, -2.859], [2.257, 2.565, -1.928], [2.065, 3.099, 0.482], [0.673, 1.68, 1.954]],
 "forces": [[-2.0, 13.0, 25.0], [19.0, -16.0, -4.0], [-13.0, 8.0, -26.0], [18.0, 27.0, 65.0], [-8.0, -14.0, 16.0], [-222.0, -176.0, 291.0], [-1127.0, -811.0, 2076.0], [520.0, -1519.0, -6668.0], [818.0, 1644.0, 1710.0], [193.0, 347.0, 237.0], [-24.0, -25.0, 29.0], [-10.0, 10.0, -17.0], [-7.0, -1.0, 0.0], [5.0, -8.0, 16.0], [127.0, 114.0, -141.0], [-194.0, 561.0, 2452.0], [-97.0, -165.0, -108.0], [-4.0, 12.0, 63.0], [6.0, 0.0, -16.0]]}